Bond dissociation enthalpies, calculated (isolated molecules, 298.15 K, some bonds left out, machine-learned potential, ±0.5 kcal/mol):

COCC(=O)CC(N)=O

bond: radicals formed | bond dissociation enthalpy (kcal/mol)
N-H: COCC(=O)CC([NH])=O + hydrogen atom, [H] | 113.0
C-N: COCC(=O)C[C]=O + amino radical, [NH2] | 99.5
C-H: [CH2]OCC(=O)CC(N)=O + hydrogen atom, [H] | 97.0
C-H: COCC(=O)[CH]C(N)=O + hydrogen atom, [H] | 90.3
C-O: methyl radical, [CH3] + NC(=O)CC(=O)C[O] | 83.9
C-H: CO[CH]C(=O)CC(N)=O + hydrogen atom, [H] | 82.6
C-C: [CH2]C(=O)COC + N[C]=O | 81.0
C-C: COC[C]=O + [CH2]C(N)=O | 80.9
C-C: [CH2]OC + NC(=O)C[C]=O | 80.0
C-O: methoxy radical, C[O] + [CH2]C(=O)CC(N)=O | 77.5

O=C(C[SiH3])CCO

O-H: [O]CCC(=O)C[SiH3] + hydrogen atom, [H] | 107.9
C-O: [CH2]CC(=O)C[SiH3] + hydroxyl radical, [OH] | 96.3
C-H: O=C(C[SiH3])C[CH]O + hydrogen atom, [H] | 95.1
C-H: O=C([CH][SiH3])CCO + hydrogen atom, [H] | 94.6
C-H: O=C([CH]CO)C[SiH3] + hydrogen atom, [H] | 94.1
Si-H: O=C(C[SiH2])CCO + hydrogen atom, [H] | 92.2
C-C: O=[C]C[SiH3] + [CH2]CO | 86.3
C-C: O=[C]CCO + [CH2][SiH3] | 84.2
C-C: [CH2]C(=O)C[SiH3] + [CH2]O | 83.7
C-Si: [CH2]C(=O)CCO + [SiH3] | 82.2

CSCc1cnoc1F

C-F: CSCc1[c]onc1 + fluorine atom, [F] | 129.1
C-H: CSCc1[c]noc1F + hydrogen atom, [H] | 116.7
C-C: [CH2]SC + Fc1[c]cno1 | 105.3
C-H: [CH2]SCc1cnoc1F + hydrogen atom, [H] | 94.8
C-H: CS[CH]c1cnoc1F + hydrogen atom, [H] | 86.5
C-S: methyl radical, [CH3] + Fc1oncc1C[S] | 75.6
C-S: C[S] + [CH2]c1cnoc1F | 63.4

CCCOC(=O)C(C)N

C-H: [CH2]C(N)C(=O)OCCC + hydrogen atom, [H] | 102.4
C-H: [CH2]CCOC(=O)C(C)N + hydrogen atom, [H] | 101.8
N-H: CCCOC(=O)C(C)[NH] + hydrogen atom, [H] | 101.2
C-O: CCC[O] + CC(N)[C]=O | 99.4
C-H: C[CH]COC(=O)C(C)N + hydrogen atom, [H] | 99.4
C-H: CC[CH]OC(=O)C(C)N + hydrogen atom, [H] | 98.3
C-C: methyl radical, [CH3] + [CH2]COC(=O)C(C)N | 90.8
C-C: ethyl radical, [CH2]C + [CH2]OC(=O)C(C)N | 89.4
C-C: CCCO[C]=O + C[CH]N | 86.1
C-N: C[CH]C(=O)OCCC + amino radical, [NH2] | 80.0
C-H: CCCOC(=O)[C](C)N + hydrogen atom, [H] | 79.3
C-C: CCCOC(=O)[CH]N + methyl radical, [CH3] | 71.4